Computed conformers (gas phase, atoms numbered as in the SMILES, hydrogens last, ±0.1 kcal/mol):

**COCNC(=O)NCC=O**

conformer	shape	energy above the lowest (kcal/mol)
1	C1-O2-C3-N4 61°; O2-C3-N4-C5 60°; C3-N4-C5-O6 177°; N4-C5-N7-C8 -167°; C5-N7-C8-C9 77°; hydrogen bond N7-H···O2 2.10 Å	0.00
2	C1-O2-C3-N4 65°; O2-C3-N4-C5 72°; C3-N4-C5-O6 163°; N4-C5-N7-C8 -173°; C5-N7-C8-C9 154°; hydrogen bond N7-H···O2 2.20 Å	0.20
3	C1-O2-C3-N4 67°; O2-C3-N4-C5 73°; C3-N4-C5-O6 162°; N4-C5-N7-C8 -175°; C5-N7-C8-C9 76°; hydrogen bond N7-H···O2 2.16 Å	1.44
4	C1-O2-C3-N4 -71°; O2-C3-N4-C5 95°; C3-N4-C5-O6 10°; N4-C5-N7-C8 -172°; C5-N7-C8-C9 78°	2.47
5	C1-O2-C3-N4 -178°; O2-C3-N4-C5 69°; C3-N4-C5-O6 174°; N4-C5-N7-C8 -174°; C5-N7-C8-C9 86°; hydrogen bond N7-H···O2 2.19 Å	2.55

**COCNC(=O)NCOC(C)=O**

conformer	shape	energy above the lowest (kcal/mol)
1	C1-O2-C3-N4 -71°; O2-C3-N4-C5 96°; C3-N4-C5-O6 11°; N4-C5-N7-C8 -167°; C5-N7-C8-O9 82°	0.00
2	C1-O2-C3-N4 70°; O2-C3-N4-C5 -97°; C3-N4-C5-O6 -8°; N4-C5-N7-C8 -169°; C5-N7-C8-O9 81°	0.20
3	C1-O2-C3-N4 -66°; O2-C3-N4-C5 -75°; C3-N4-C5-O6 -159°; N4-C5-N7-C8 -177°; C5-N7-C8-O9 101°; hydrogen bond N7-H···O2 2.19 Å	0.83
4	C1-O2-C3-N4 71°; O2-C3-N4-C5 -106°; C3-N4-C5-O6 1°; N4-C5-N7-C8 -21°; C5-N7-C8-O9 113°; hydrogen bond N4-H···O12 1.93 Å	1.00
5	C1-O2-C3-N4 -68°; O2-C3-N4-C5 -99°; C3-N4-C5-O6 -2°; N4-C5-N7-C8 -23°; C5-N7-C8-O9 114°; hydrogen bond N4-H···O12 1.92 Å	2.26

**CS(=O)(=O)CNC(=O)NCC#N**

conformer	shape	energy above the lowest (kcal/mol)
1	C1-S2-C5-N6 -71°; S2-C5-N6-C7 93°; C5-N6-C7-O8 14°; N6-C7-N9-C10 166°; C7-N9-C10-C11 -71°	0.00
2	C1-S2-C5-N6 73°; S2-C5-N6-C7 -94°; C5-N6-C7-O8 -9°; N6-C7-N9-C10 171°; C7-N9-C10-C11 152°	0.81
3	C1-S2-C5-N6 54°; S2-C5-N6-C7 94°; C5-N6-C7-O8 153°; N6-C7-N9-C10 -173°; C7-N9-C10-C11 77°; hydrogen bond N9-H···O4 1.94 Å	0.90
4	C1-S2-C5-N6 55°; S2-C5-N6-C7 96°; C5-N6-C7-O8 151°; N6-C7-N9-C10 -178°; C7-N9-C10-C11 -120°; hydrogen bond N9-H···O3 1.95 Å	1.32